Proton affinities (calculated, isolated molecules, 298.15 K, ±1.9 kJ/mol)

N#CCC(N)(O)Br

{"ion_formed": "N#CCC([NH3+])(O)Br", "atom": "N", "proton_affinity_kj_per_mol": 826.1}
{"ion_formed": "[NH+]#CCC(N)(O)Br", "atom": "N", "proton_affinity_kj_per_mol": 790.1}

N#CCC(N)(O)C1CO1

{"ion_formed": "N#CCC([NH3+])(O)C1CO1", "atom": "N", "proton_affinity_kj_per_mol": 869.3}
{"ion_formed": "[NH+]#CCC(N)(O)C1CO1", "atom": "N", "proton_affinity_kj_per_mol": 801.2}
{"ion_formed": "N#CCC(N)(O)C1C[OH+]1", "atom": "O", "proton_affinity_kj_per_mol": 789.6}